Heats of reaction (computed, gas phase, 298.15 K, ±0.6 kcal/mol)

reaction	type	reaction enthalpy (kcal/mol)
C#Cc1nc(O)cc(CN)n1 + [H][H] -> C=Cc1nc(O)cc(CN)n1	hydrogenation of the C#C bond to C=C	-46.6